Conformers of C=C(C)[C@H]1C[C@@H]1Oc1ccccc1 (computed, gas phase, atoms numbered as in the SMILES, hydrogens last, from a machine-learned potential, ±0.4 kJ/mol)

conformer	shape	ΔE (kJ/mol)
1	C1-C2-C4-C5 -16°; C5-C6-O7-C8 -153°; C6-O7-C8-C9 -180°	0.00
2	C1-C2-C4-C5 -13°; C5-C6-O7-C8 -151°; C6-O7-C8-C9 178°	0.02
3	C1-C2-C4-C5 19°; C5-C6-O7-C8 81°; C6-O7-C8-C9 -179°	2.03
4	C1-C2-C4-C5 -82°; C5-C6-O7-C8 -150°; C6-O7-C8-C9 4°	2.25